Enthalpies of homolysis of CC(=N)CO (calculated, gas phase, 298.15 K, ±0.4 kcal/mol)

bond: radicals formed, enthalpy of homolysis (kcal/mol)
C-H: CC(=N)[CH]O + hydrogen atom ([H]), 80.7
C-C: C[C]=N + [CH2]O, 87.7
C-O: [CH2]C(C)=N + hydroxyl radical ([OH]), 88.3
C-C: methyl radical ([CH3]) + N=[C]CO, 92.1
C-H: [CH2]C(=N)CO + hydrogen atom ([H]), 93.8
N-H: CC(=[N])CO + hydrogen atom ([H]), 94.3
O-H: CC(=N)C[O] + hydrogen atom ([H]), 108.1